Conformers (computed, gas phase, atoms numbered as in the SMILES, hydrogens last, machine-learned potential, ±0.4 kJ/mol)

CC(C)[C@@H]1CN[C@H](C[C@H](O)Cl)C1:

{"conformer": "1", "shape": "C1-C2-C4-C5 177°; N6-C7-C8-C9 69°; C7-C8-C9-O10 -50°; C8-C9-O10-H28 0°; hydrogen bond O10-H···N6 1.87 Å", "delta_e_kj_per_mol": 0.00}
{"conformer": "2", "shape": "C1-C2-C4-C5 177°; N6-C7-C8-C9 58°; C7-C8-C9-O10 -176°; C8-C9-O10-H28 176°", "delta_e_kj_per_mol": 6.75}
{"conformer": "3", "shape": "C1-C2-C4-C5 -73°; N6-C7-C8-C9 73°; C7-C8-C9-O10 -46°; C8-C9-O10-H28 7°; hydrogen bond O10-H···N6 1.87 Å", "delta_e_kj_per_mol": 8.94}
{"conformer": "4", "shape": "C1-C2-C4-C5 173°; N6-C7-C8-C9 63°; C7-C8-C9-O10 -172°; C8-C9-O10-H28 178°", "delta_e_kj_per_mol": 10.55}
{"conformer": "5", "shape": "C1-C2-C4-C5 -60°; N6-C7-C8-C9 71°; C7-C8-C9-O10 -68°; C8-C9-O10-H28 177°; hydrogen bond N6-H···O10 2.19 Å", "delta_e_kj_per_mol": 12.82}

CC(C)[C@@H]1CN[C@@H](NC[C@H]2CC[C@@H](NC(=O)Nc3cnsn3)C2)C1:

{"conformer": "1", "shape": "C1-C2-C4-C5 -73°; N6-C7-N8-C9 -57°; C7-N8-C9-C10 169°; N8-C9-C10-C11 179°; C12-C13-N14-C15 179°; hydrogen bond N14-H···N22 1.99 Å", "delta_e_kj_per_mol": 0.00}
{"conformer": "2", "shape": "C1-C2-C4-C5 174°; N6-C7-N8-C9 -61°; C7-N8-C9-C10 -175°; N8-C9-C10-C11 67°; C12-C13-N14-C15 -83°; hydrogen bond N14-H···N22 1.99 Å", "delta_e_kj_per_mol": 8.81}
{"conformer": "3", "shape": "C1-C2-C4-C5 -62°; N6-C7-N8-C9 -69°; C7-N8-C9-C10 178°; N8-C9-C10-C11 179°; C12-C13-N14-C15 57°; hydrogen bond N14-H···N22 1.97 Å", "delta_e_kj_per_mol": 10.26}
{"conformer": "4", "shape": "C1-C2-C4-C5 67°; N6-C7-N8-C9 -89°; C7-N8-C9-C10 71°; N8-C9-C10-C11 60°; C12-C13-N14-C15 -161°; hydrogen bond N14-H···N22 1.99 Å", "delta_e_kj_per_mol": 14.55}
{"conformer": "5", "shape": "C1-C2-C4-C5 -179°; N6-C7-N8-C9 -89°; C7-N8-C9-C10 71°; N8-C9-C10-C11 62°; C12-C13-N14-C15 -81°", "delta_e_kj_per_mol": 18.31}

CC(C)[C@@H]1CN[C@@H](NC[C@H]2CC[C@H](NC(=O)Nc3cnsn3)C2)C1:

{"conformer": "1", "shape": "C1-C2-C4-C5 67°; N6-C7-N8-C9 -77°; C7-N8-C9-C10 175°; N8-C9-C10-C11 -178°; C12-C13-N14-C15 76°; hydrogen bond N14-H···N22 1.98 Å", "delta_e_kj_per_mol": 0.00}
{"conformer": "2", "shape": "C1-C2-C4-C5 70°; N6-C7-N8-C9 -168°; C7-N8-C9-C10 179°; N8-C9-C10-C11 -176°; C12-C13-N14-C15 75°; hydrogen bond N14-H···N22 1.98 Å", "delta_e_kj_per_mol": 2.62}
{"conformer": "3", "shape": "C1-C2-C4-C5 62°; N6-C7-N8-C9 -164°; C7-N8-C9-C10 -85°; N8-C9-C10-C11 -179°; C12-C13-N14-C15 159°; hydrogen bond N14-H···N22 1.99 Å", "delta_e_kj_per_mol": 9.35}
{"conformer": "4", "shape": "C1-C2-C4-C5 -56°; N6-C7-N8-C9 -156°; C7-N8-C9-C10 -75°; N8-C9-C10-C11 -179°; C12-C13-N14-C15 77°", "delta_e_kj_per_mol": 10.60}
{"conformer": "5", "shape": "C1-C2-C4-C5 -59°; N6-C7-N8-C9 63°; C7-N8-C9-C10 -70°; N8-C9-C10-C11 -175°; C12-C13-N14-C15 169°", "delta_e_kj_per_mol": 10.61}